Isomers, calculated (isolated molecules, 298.15 K)

**C8H16O3Si (±0.5 kcal/mol)**

isomer	ΔH relative to the lowest isomer listed (kcal/mol)
C[Si](C)(C)/C=C(\O)CCC(=O)O	0.0
C[Si](C)(C)/C=C/[C@@H](O)CC(=O)O	7.9
C=C[C@@H](O)OC(=O)C[Si](C)(C)C	9.0
CC(=O)O[C@@H](O)/C=C/[Si](C)(C)C	10.6
CC(=O)O/C=C(\O)C[Si](C)(C)C	11.2
COC(=O)[C@@H](C=O)C[Si](C)(C)C	11.5
COCC(=O)C(=O)C[Si](C)(C)C	27.7
C[Si](C)(C)CC(=O)[C@@H](O)[C@@H]1CO1	35.5

**C8H16ClNO (±0.5 kcal/mol)**

isomer	ΔH relative to the lowest isomer listed (kcal/mol)
CC(C)(C)CNC(=O)CCCl	0.0
CC(C)(C)COC(=N)CCCl	16.9
CO[C@@H]1C[C@@H](C)[C@H](N)[C@@H](Cl)C1	18.5
C[C@@]1(CO)CCCCN[C@@H]1Cl	20.1
CO[C@@H]1CC[C@H](CN)[C@@H](Cl)C1	22.3
CO/C(CCCl)=N/CC(C)C	27.7
CO/C(CCl)=N/CC(C)(C)C	28.0
CC(C)(C)N1CCO[C@@H](Cl)C1	29.4
CN[C@@H]1CC[C@@H](Cl)[C@H]1COC	34.1
CO[C@@]1(Cl)CC[C@@H](N(C)C)C1	34.4
CN(C)[C@@H]1CCO[C@@H](Cl)CC1	36.0
CC(C)(C)[C@@H]1CN(Cl)CCO1	46.4

**C4H9NO (±0.3 kcal/mol)**

isomer	ΔH relative to the lowest isomer listed (kcal/mol)
CCOC(C)=N	0.0
CCC(=N)OC	3.6
CCNCC=O	11.6
C1COCCN1	14.4
C=CCOCN	23.0
ON1CCCC1	36.0

**C6H10BrNO2 (±0.2 kcal/mol)**

isomer	ΔH relative to the lowest isomer listed (kcal/mol)
O=[N+]([O-])[C@H]1CC[C@H](Br)CC1	0.0
O=[N+]([O-])[C@H]1CC[C@@H](Br)CC1	0.2

**C9H10OS (±0.2 kcal/mol)**

isomer	ΔH relative to the lowest isomer listed (kcal/mol)
SC/C=C\Oc1ccccc1	0.0
SC/C=C/Oc1ccccc1	0.6

**C12H22OSi (±0.2 kcal/mol)**

isomer	ΔH relative to the lowest isomer listed (kcal/mol)
CC(=O)C[C@@H]1C=CCC[C@H]1[Si](C)(C)C	0.0
CC(=O)C[C@@H]1C=CCC[C@@H]1[Si](C)(C)C	1.2

**C16H25N3O3S (±0.3 kcal/mol)**

isomer	ΔH relative to the lowest isomer listed (kcal/mol)
CN(c1ccccc1)[C@@]1(C)CO[C@@H]1S(=O)(=O)N[C@H]1CCCCN1	0.0
CN(c1ccccc1)[C@@]1(C)CO[C@H]1S(=O)(=O)N[C@@H]1CCCCN1	1.3
CN(c1ccccc1)[C@@]1(C)CO[C@H]1S(=O)(=O)N[C@H]1CCCCN1	2.6

**C7H12Si (±0.18 kcal/mol)**

isomer	ΔH relative to the lowest isomer listed (kcal/mol)
C[C@H]1C=C[C@@H]([SiH3])C=C1	0.0
C[C@H]1C=C[C@H]([SiH3])C=C1	0.2